Computed positions (Å), displacements from the relaxed shape (Å), forces (kcal/mol/Å, ±0.2) and work on the way back, half of force times distance (kcal/mol), distorted molecules. Atoms in the order of the SMILES, hydrogens last

# C=CCc1cc(C2CC2)n[nH]1

atom,x (Å),y (Å),z (Å),dx (Å),dy (Å),dz (Å),Fx (kcal/mol/Å),Fy (kcal/mol/Å),Fz (kcal/mol/Å),work (kcal/mol)
C1,-0.502,1.734,3.896,0.035,0.042,-0.036,43.7,-16.0,33.6,0.2
C2,-1.095,0.990,3.024,0.033,0.021,0.040,-53.8,-58.0,-77.3,3.0
C3,-0.625,-0.412,2.519,-0.015,-0.063,0.032,86.0,116.3,-26.8,4.7
C4,-0.255,-0.317,1.035,-0.032,-0.031,-0.008,64.8,149.7,148.8,4.0
C5,-0.372,-1.066,0.035,0.049,0.086,0.047,-86.8,-180.5,-106.1,12.4
C6,0.104,-0.535,-1.147,-0.092,-0.001,-0.025,61.5,83.4,-30.0,2.5
C7,0.239,-1.080,-2.537,-0.028,-0.046,-0.031,50.7,121.6,9.9,3.7
C8,1.546,-0.714,-3.280,0.074,-0.005,0.072,-107.0,-7.1,-27.2,4.9
C9,0.210,-0.100,-3.825,0.054,-0.041,-0.174,95.1,81.2,224.7,18.6
N10,0.737,0.682,-0.917,-0.001,0.048,-0.136,-43.8,-54.0,89.1,7.3
N11,0.517,0.769,0.659,0.046,0.014,0.125,-42.0,-135.3,-160.2,11.9
H12,0.379,1.389,4.436,0.015,0.045,0.014,-3.2,1.9,-4.3,0.0
H13,-0.900,2.642,4.175,0.043,0.001,-0.075,-15.5,44.2,11.3,0.7
H14,-2.023,1.350,2.456,0.004,0.008,-0.049,31.4,-8.8,23.7,0.6
H15,-1.285,-1.113,2.572,0.087,0.007,-0.024,-104.0,-92.2,16.1,5.0
H16,0.229,-0.754,3.084,-0.017,-0.101,-0.010,10.1,2.5,4.3,0.2
H17,-0.934,-2.061,0.106,0.005,0.033,0.092,20.9,35.2,-6.1,-0.4
H18,-0.182,-1.966,-2.678,0.000,0.040,-0.027,-29.0,-87.9,-16.1,1.5
H19,2.321,-0.081,-2.970,0.094,0.019,-0.091,14.7,10.6,15.8,-0.1
H20,1.645,-1.508,-3.916,-0.186,-0.037,0.111,44.3,-44.4,-32.6,5.1
H21,0.078,0.941,-3.317,0.032,-0.037,0.058,-0.3,-39.5,-36.6,0.3
H22,-0.376,-0.338,-4.540,0.008,0.037,-0.010,-73.3,-42.5,-117.3,0.5
H23,0.833,1.576,0.931,0.080,-0.011,-0.091,35.3,119.8,63.5,2.1

Sum of the work: 89.0 kcal/mol. Energy above the relaxed shape: 91.4 kcal/mol

# O=[N+]([O-])c1ccc(C(=S)CCl)cc1

atom,x (Å),y (Å),z (Å),dx (Å),dy (Å),dz (Å),Fx (kcal/mol/Å),Fy (kcal/mol/Å),Fz (kcal/mol/Å),work (kcal/mol)
O1,-2.317,2.890,-2.090,-0.029,0.012,0.018,2.5,-3.9,-6.0,0.1
N2,-1.773,2.786,-1.017,0.008,-0.015,-0.018,0.6,25.9,53.3,0.7
O3,-1.823,3.666,-0.102,-0.013,-0.014,0.050,5.2,-40.1,-42.3,0.8
C4,-1.006,1.484,-0.660,0.075,-0.069,0.001,-57.9,152.0,25.6,7.4
C5,-1.020,0.576,-1.560,0.018,0.043,0.038,20.4,-140.2,-113.0,5.0
C6,-0.302,-0.645,-1.327,0.078,-0.006,-0.057,-24.6,35.2,49.8,2.5
C7,0.284,-0.777,-0.002,0.047,0.015,0.021,-27.7,-1.2,-67.4,1.4
C8,0.895,-2.032,0.348,-0.017,0.030,0.024,18.2,-70.0,-14.3,1.4
S9,0.649,-3.514,-0.479,-0.032,-0.065,0.016,5.2,51.5,26.0,1.5
C10,1.817,-2.074,1.542,-0.007,0.003,0.018,1.9,-11.9,2.8,0.0
Cl11,3.205,-0.964,1.357,-0.002,0.004,0.060,-1.6,1.1,-0.3,0.0
C12,0.178,0.279,0.874,-0.008,0.012,-0.018,8.4,35.2,43.2,0.2
C13,-0.503,1.491,0.566,-0.023,0.048,-0.016,59.7,-141.6,-17.9,3.9
H14,-1.569,0.718,-2.506,-0.056,0.052,0.051,10.2,0.0,15.6,-0.1
H15,-0.401,-1.512,-1.961,-0.067,-0.058,0.017,7.7,3.0,-5.1,0.4
H16,2.246,-3.071,1.739,0.019,0.001,0.073,-9.9,11.6,-8.6,0.4
H17,1.248,-1.764,2.411,-0.053,-0.005,-0.013,1.7,3.1,7.1,0.1
H18,0.665,0.218,1.874,-0.003,0.030,0.019,-11.6,-0.1,-20.7,0.2
H19,-0.522,2.205,1.225,0.014,-0.059,-0.054,-8.6,90.3,72.2,4.7

Sum of the work: 30.5 kcal/mol. Energy above the relaxed shape: 30.0 kcal/mol

# COC(=O)/C=C(\C)c1ccc(Cl)cc1

atom,x (Å),y (Å),z (Å),dx (Å),dy (Å),dz (Å),Fx (kcal/mol/Å),Fy (kcal/mol/Å),Fz (kcal/mol/Å),work (kcal/mol)
C1,1.064,-0.932,-4.562,0.011,0.017,-0.015,-15.5,-40.4,4.1,0.5
O2,1.147,-0.447,-3.229,0.005,-0.011,-0.014,-6.6,8.6,18.5,0.2
C3,0.090,-0.752,-2.416,0.001,-0.008,0.015,-18.5,-18.6,-42.0,0.2
O4,-0.847,-1.425,-2.842,0.002,-0.031,-0.013,23.5,17.9,17.0,0.4
C5,0.260,-0.148,-1.099,-0.031,0.016,-0.008,-6.7,-17.6,-9.6,0.0
C6,-0.552,-0.347,-0.048,-0.032,-0.020,-0.021,32.1,30.8,13.7,1.0
C7,-1.798,-1.093,-0.031,0.002,0.016,0.015,-29.3,-44.8,-46.0,0.7
C8,-0.137,0.332,1.209,0.019,0.010,-0.045,-40.0,4.6,44.7,1.4
C9,1.178,0.478,1.627,-0.001,-0.003,-0.011,7.0,11.3,7.7,0.1
C10,1.540,1.119,2.827,0.024,0.020,-0.007,-55.1,-2.0,-3.5,0.7
C11,0.489,1.581,3.651,-0.015,0.013,-0.011,45.4,2.3,4.7,0.4
Cl12,0.880,2.335,5.187,-0.034,0.001,0.028,-2.1,-4.2,-11.4,0.1
C13,-0.828,1.432,3.301,0.002,0.016,-0.013,-26.7,5.9,24.6,0.1
C14,-1.154,0.780,2.152,-0.003,-0.006,0.033,16.5,-16.8,-61.1,1.0
H15,1.936,-0.563,-5.074,-0.014,0.044,-0.023,5.5,-0.1,-1.2,0.0
H16,1.042,-2.070,-4.517,0.032,-0.036,0.015,2.2,33.7,-7.7,0.6
H17,0.149,-0.590,-5.062,-0.015,-0.024,-0.021,5.3,-1.6,5.2,0.1
H18,1.147,0.429,-1.009,-0.026,-0.023,-0.008,10.5,10.7,3.8,0.3
H19,-1.913,-1.672,0.863,-0.012,0.008,-0.012,-0.8,-1.9,16.0,0.1
H20,-2.685,-0.460,-0.150,-0.033,-0.031,-0.046,4.8,1.0,2.0,0.1
H21,-1.843,-1.843,-0.893,0.005,-0.075,0.012,2.4,27.9,25.2,0.9
H22,1.960,0.094,1.014,-0.007,0.004,0.005,10.5,-4.6,-8.0,0.1
H23,2.550,1.236,3.107,0.001,0.029,-0.023,19.4,1.5,6.7,0.0
H24,-1.631,1.783,3.967,-0.028,0.000,-0.005,13.7,-3.2,-7.8,0.2
H25,-2.192,0.673,1.856,0.000,0.004,0.002,2.3,-0.5,4.6,0.0

Sum of the work: 9.1 kcal/mol. Energy above the relaxed shape: 9.2 kcal/mol